**Isomers of C7H6O2S2, calculated (isolated molecules, 298.15 K, ±2 kJ/mol)**

| isomer | relative enthalpy (kJ/mol) |
| --- | --- |
| O=C(O)CC(=S)c1cccs1 | 0 |
| C#Cc1cscc1S(C)(=O)=O | 221 |
| C#Cc1ccc(S(C)(=O)=O)s1 | 225 |